Calculated conformers (isolated molecules, atoms numbered as in the SMILES, hydrogens last, machine-learned potential, ±0.4 kJ/mol):

O=C(O)CCC(O)(O)c1ccco1

| conformer | shape | ΔE (kJ/mol) |
| --- | --- | --- |
| 1 | O1-C2-O3-H14 2°; O1-C2-C4-C5 11°; C2-C4-C5-C6 -68°; C4-C5-C6-O7 85°; C5-C6-O7-H19 -41°; hydrogen bond O7-H···O1 1.81 Å | 0.0 |
| 2 | O1-C2-O3-H14 -1°; O1-C2-C4-C5 -4°; C2-C4-C5-C6 83°; C4-C5-C6-O7 -51°; C5-C6-O7-H19 -36°; hydrogen bond O7-H···O1 2.03 Å | 1.3 |
| 3 | O1-C2-O3-H14 1°; O1-C2-C4-C5 4°; C2-C4-C5-C6 -82°; C4-C5-C6-O7 173°; C5-C6-O7-H19 -173°; hydrogen bond O8-H···O1 1.99 Å | 6.7 |
| 4 | O1-C2-O3-H14 2°; O1-C2-C4-C5 6°; C2-C4-C5-C6 -84°; C4-C5-C6-O7 44°; C5-C6-O7-H19 44°; hydrogen bond O7-H···O1 2.06 Å | 10.1 |

O=C(NCC(F)(F)F)c1cccc(O)c1

| conformer | shape | ΔE (kJ/mol) |
| --- | --- | --- |
| 1 | O1-C2-N3-C4 -3°; C2-N3-C4-C5 -113°; N3-C4-C5-F6 -178°; O1-C2-C9-C10 157°; C12-C13-O14-H22 -179° | 0.0 |
| 2 | O1-C2-N3-C4 -5°; C2-N3-C4-C5 -101°; N3-C4-C5-F6 -60°; O1-C2-C9-C10 -158°; C12-C13-O14-H22 179° | 0.1 |
| 3 | O1-C2-N3-C4 -5°; C2-N3-C4-C5 -102°; N3-C4-C5-F6 -179°; O1-C2-C9-C10 24°; C12-C13-O14-H22 -1° | 2.9 |
| 4 | O1-C2-N3-C4 -2°; C2-N3-C4-C5 -115°; N3-C4-C5-F6 -178°; O1-C2-C9-C10 154°; C12-C13-O14-H22 -1° | 3.2 |